**Computed reaction energies (isolated molecules, 298.15 K, from a machine-learned potential, ±0.6 kcal/mol)**

reaction: type; reaction enthalpy (kcal/mol); ΔG (kcal/mol)
O=CC1CCCCO1 + methanol (CO) → COC(O)C1CCCCO1: addition of methanol to the carbonyl group; -13.7; -0.3
O=CC1CCCCO1 + hydrogen ([H][H]) → OCC1CCCCO1: hydrogenation of the C=O bond; -20.5; -11.2
O=CC1CCCCO1 + hydrogen cyanide (C#N) → N#CC(O)C1CCCCO1: addition of hydrogen cyanide to the carbonyl group; -16.5; -4.9
O=CC1CCCCO1 + chlorine (ClCl) → O=CC1CCCC(Cl)O1 + hydrogen chloride (Cl): chlorination of a saturated carbon; -33.7; -33.0